Geometry, calculated (gas phase, Å, at the energy minimum)

25
C8H15NO
H 0.10 2.59 -0.65
H 4.06 -0.36 -1.33
H -2.61 -1.32 -1.11
O -2.75 -1.27 1.53
H -0.86 2.64 0.83
H -2.78 -1.71 2.38
H 3.03 -1.21 -2.47
H -2.26 0.80 0.06
H -0.88 -1.62 -1.18
H 2.03 2.17 0.79
C 0.04 2.21 0.38
H 1.30 3.55 1.25
H -1.97 -2.94 0.58
C -1.42 0.33 -0.45
C 1.04 0.07 -0.28
H -1.36 0.77 -1.45
H -0.77 -1.83 1.25
C 3.20 -1.02 -1.42
H -0.23 0.34 1.35
C -1.67 -1.16 -0.58
N 1.19 2.55 1.21
H 3.45 -1.97 -0.94
C 2.02 -0.42 -0.80
C -0.14 0.69 0.31
C -1.74 -1.88 0.74

Structure: CC#C[C@@H](CN)CCCO

30
C11H15NO2S
H -2.32 4.60 0.75
H -0.97 0.15 2.09
C 1.32 -4.28 -0.03
C 0.34 -3.26 -0.11
C -0.33 -1.27 -1.61
H -1.79 2.43 2.18
H 1.71 0.02 -0.98
H -2.18 1.76 0.61
H -0.94 5.21 -0.20
H 1.35 -5.03 0.75
C 1.48 0.30 0.04
H -0.47 -3.12 0.59
H 0.23 -0.62 -2.28
C -0.64 3.26 0.61
O -2.00 -0.60 -0.04
N 0.05 0.28 0.28
H -1.22 -1.60 -2.13
C -0.83 -0.50 -0.40
O 0.57 3.33 0.56
S 1.88 -2.93 -2.11
H 0.44 1.22 2.07
C 2.23 -4.23 -1.05
C -1.35 2.08 1.24
H 2.00 -0.39 0.71
H 1.85 1.31 0.21
H 3.07 -4.87 -1.23
H -2.02 3.96 -0.85
C 0.51 -2.44 -1.20
C -1.53 4.34 0.05
C -0.43 0.90 1.51

Structure: CC(=O)CCN(C)C(=O)Cc1cccs1

19
C4H7FN6O
C 0.03 0.12 0.35
F -1.44 1.19 1.76
C 1.48 1.99 -0.10
H 2.35 2.51 0.29
H 0.96 1.23 1.73
N -0.48 -1.60 -1.39
C -1.22 0.29 0.80
N 1.59 -1.33 -0.86
H -3.87 -0.54 1.48
N 0.31 -2.46 -2.09
H 1.73 1.59 -1.09
N 1.14 0.88 0.80
H 2.44 -1.04 -0.42
O -3.03 -1.00 1.42
N -2.37 -0.31 0.35
C 0.34 -0.91 -0.62
N 1.55 -2.31 -1.79
H 0.66 2.71 -0.22
H -2.16 -1.00 -0.37

Structure: CN/C(=C(\F)NO)c1nnn[nH]1

24
C6H12N2O3S
H 1.75 2.02 1.77
H 1.22 -0.27 1.60
H -2.41 -1.56 -2.07
H 1.80 2.10 -0.03
H -0.93 -0.88 -2.78
C -0.79 1.70 1.82
H -2.78 1.85 2.53
C 1.13 -2.53 -1.56
O 1.56 0.22 -1.50
N 1.41 -1.76 -0.38
H 1.14 -2.17 0.50
C -2.20 2.19 1.68
H -2.21 3.27 1.63
N 1.51 0.24 0.78
S -0.60 -3.03 -1.74
H 1.70 -3.46 -1.54
C 1.34 1.64 0.84
H -2.63 1.81 0.76
O -0.05 2.05 0.76
C -1.35 -1.40 -1.92
O -0.35 1.07 2.76
H -1.20 -0.80 -1.03
H 1.44 -1.93 -2.41
C 1.48 -0.39 -0.45

Structure: CSCNC(=O)NCOC(C)=O